## Calculated conformers (isolated molecules, atoms numbered as in the SMILES, hydrogens last, ±0.1 kcal/mol)

### CS(=O)(=O)C/C=C\c1cccc(C(N)=O)c1

{"conformer": "1", "shape": "C1-S2-C5-C6 168°; S2-C5-C6-C7 113°; C6-C7-C8-C9 134°; C11-C12-C13-N14 -172°; C12-C13-N14-H27 -2°; hydrogen bond N14-H···O4 2.20 Å", "delta_e_kcal_per_mol": 0.00}
{"conformer": "2", "shape": "C1-S2-C5-C6 -47°; S2-C5-C6-C7 -109°; C6-C7-C8-C9 -134°; C11-C12-C13-N14 172°; C12-C13-N14-H27 -178°; hydrogen bond N14-H···O3 2.22 Å", "delta_e_kcal_per_mol": 0.12}
{"conformer": "3", "shape": "C1-S2-C5-C6 65°; S2-C5-C6-C7 -115°; C6-C7-C8-C9 -83°; C11-C12-C13-N14 -24°; C12-C13-N14-H27 -173°", "delta_e_kcal_per_mol": 3.69}

### CS(=O)(=O)C/C=C/c1cccc(CN)c1

{"conformer": "1", "shape": "C1-S2-C5-C6 65°; S2-C5-C6-C7 -116°; C6-C7-C8-C9 -13°; C11-C12-C13-N14 -143°; C12-C13-N14-H28 -174°", "delta_e_kcal_per_mol": 0.00}
{"conformer": "2", "shape": "C1-S2-C5-C6 64°; S2-C5-C6-C7 -114°; C6-C7-C8-C9 1°; C11-C12-C13-N14 -145°; C12-C13-N14-H28 68°", "delta_e_kcal_per_mol": 0.02}
{"conformer": "3", "shape": "C1-S2-C5-C6 -64°; S2-C5-C6-C7 116°; C6-C7-C8-C9 -7°; C11-C12-C13-N14 -149°; C12-C13-N14-H28 -173°", "delta_e_kcal_per_mol": 0.05}
{"conformer": "4", "shape": "C1-S2-C5-C6 -66°; S2-C5-C6-C7 117°; C6-C7-C8-C9 -170°; C11-C12-C13-N14 42°; C12-C13-N14-H28 67°", "delta_e_kcal_per_mol": 0.08}
{"conformer": "5", "shape": "C1-S2-C5-C6 -54°; S2-C5-C6-C7 -85°; C6-C7-C8-C9 -1°; C11-C12-C13-N14 -97°; C12-C13-N14-H28 -60°", "delta_e_kcal_per_mol": 1.77}